# Geometry (calculated, isolated molecules, Å, at the energy minimum)

33
C8H14BN3O5S2
H -0.2634 -1.5713 -0.4948
N 2.9033 -0.9910 -0.3761
C -0.0654 1.1027 1.4699
O 0.3862 -1.0230 -4.5213
C 1.5851 -1.0719 -2.2788
O -0.7350 0.7987 0.2809
H -1.5966 0.2767 2.7740
H 2.0064 0.2202 1.7069
O -0.7365 -1.9366 1.8963
C 0.4892 0.3823 3.4089
H 0.4433 2.0703 1.3761
H -1.2443 2.7585 -0.0984
S 0.6167 -1.6262 1.5672
C -0.7973 1.0122 2.8244
C -1.7190 1.7729 -0.0299
H -1.1537 1.9387 3.2662
S 3.8321 -0.5427 -1.6372
H -3.1288 2.1212 -1.6052
O 1.6922 -2.3977 2.0845
C -2.3648 1.3927 -1.3384
H -2.4612 1.8133 0.7735
C 1.7079 -1.2609 -0.8610
O -0.8385 -1.6282 -2.5969
H 1.1488 1.1117 3.8718
B 0.3273 -1.2513 -3.1882
H -2.8296 0.4119 -1.2587
N 0.6526 -1.7002 -0.0824
H -1.6223 1.3601 -2.1337
H 0.3665 -0.4683 4.0728
C 0.9618 0.0661 1.9642
H -1.5623 -1.7125 -3.2218
N 2.7292 -0.6675 -2.8221
H 1.2703 -0.7608 -4.7928

Structure: CCO[C@H]1CC[C@H]1S(=O)(=O)Nc1nsnc1B(O)O